## Vibrations of O=C[C@@H]1CCCC[C@H]1/N=C\c1ccnc(OCOC(F)(F)F)c1, C15H17F3N2O3 (calculated, isolated molecules, harmonic)

Harmonic vibrations (cm^-1): 10, 20, 24, 32, 44, 57, 81, 97, 113, 122, 160, 177, 190, 220, 231, 271, 307, 317, 336, 366, 371, 416, 432, 440, 452, 460, 486, 510, 538, 547, 610, 625, 630, 636, 688, 701, 726, 753, 779, 814, 841, 848, 867, 882, 892, 900, 916, 931, 956, 972, 981, 990, 1010, 1026, 1064, 1071, 1076, 1088, 1118, 1124, 1137, 1161, 1163, 1176, 1180, 1194, 1236, 1256, 1266, 1270, 1280, 1301, 1309, 1319, 1328, 1340, 1341, 1355, 1374, 1376, 1387, 1390, 1401, 1405, 1418, 1441, 1480, 1490, 1493, 1496, 1508, 1513, 1526, 1608, 1654, 1692, 1772, 2948, 2999, 3012, 3019, 3026, 3032, 3043, 3076, 3082, 3086, 3097, 3098, 3098, 3171, 3188, 3204, 3223
Zero-point energy: 824.1 kJ/mol
Entropy at 298.15 K (vibrations below 60 cm^-1 counted as 60): 630.6 J/(mol K)
Rotational constants (GHz): 0.466, 0.101, 0.098